## Geometry of C=C=COC, C4H6O (calculated, isolated molecules, Å, at the energy minimum)

Rotational constants (GHz): 12.140, 3.430, 2.772

11
C=C=COC C4H6O
C -0.380 0.999 1.752
C -0.095 0.939 0.476
C 0.193 0.924 -0.805
O 0.357 -0.181 -1.583
C 0.183 -1.406 -0.894
H -1.405 1.036 2.099
H 0.400 1.016 2.503
H 0.327 1.836 -1.367
H 0.333 -2.194 -1.623
H 0.911 -1.499 -0.086
H -0.822 -1.470 -0.472